Bond dissociation enthalpies, calculated (isolated molecules, 298.15 K, ±0.02 eV)

**CS(=O)(=O)CCCCCC=O**

| bond | radicals formed | bond dissociation enthalpy (eV) |
| --- | --- | --- |
| C-H | [CH2]S(=O)(=O)CCCCCC=O + [H] | 4.526 |
| C-H | CS(=O)(=O)[CH]CCCCC=O + [H] | 4.336 |
| C-H | CS(=O)(=O)CCC[CH]CC=O + [H] | 4.328 |
| C-H | CS(=O)(=O)C[CH]CCCC=O + [H] | 4.273 |
| C-H | CS(=O)(=O)CC[CH]CCC=O + [H] | 4.257 |
| C-C | [CH2]S(C)(=O)=O + [CH2]CCCC=O | 4.036 |
| C-C | [CH2]CCS(C)(=O)=O + [CH2]CC=O | 3.884 |
| C-H | CS(=O)(=O)CCCCC[C]=O + [H] | 3.874 |
| C-H | CS(=O)(=O)CCCC[CH]C=O + [H] | 3.870 |
| C-C | [CH2]CS(C)(=O)=O + [CH2]CCC=O | 3.846 |
| C-C | [CH2]CCCCS(C)(=O)=O + [CH]=O | 3.647 |
| C-C | [CH2]CCCS(C)(=O)=O + [CH2]C=O | 3.604 |
| C-S | C[S](=O)=O + [CH2]CCCCC=O | 3.151 |
| C-S | [CH3] + O=CCCCCC[S](=O)=O | 3.099 |

**CS(=O)(=O)CCCCCCO**

| bond | radicals formed | bond dissociation enthalpy (eV) |
| --- | --- | --- |
| O-H | CS(=O)(=O)CCCCCC[O] + [H] | 4.595 |
| C-H | [CH2]S(=O)(=O)CCCCCCO + [H] | 4.546 |
| C-H | CS(=O)(=O)[CH]CCCCCO + [H] | 4.255 |
| C-H | CS(=O)(=O)CC[CH]CCCO + [H] | 4.187 |
| C-H | CS(=O)(=O)CCCC[CH]CO + [H] | 4.185 |
| C-H | CS(=O)(=O)C[CH]CCCCO + [H] | 4.184 |
| C-H | CS(=O)(=O)CCC[CH]CCO + [H] | 4.181 |
| C-H | CS(=O)(=O)CCCCC[CH]O + [H] | 4.152 |
| C-O | [CH2]CCCCCS(C)(=O)=O + [OH] | 4.108 |
| C-C | [CH2]S(C)(=O)=O + [CH2]CCCCO | 4.051 |
| C-C | [CH2]CCS(C)(=O)=O + [CH2]CCO | 3.906 |
| C-C | [CH2]CCCS(C)(=O)=O + [CH2]CO | 3.905 |
| C-C | [CH2]CS(C)(=O)=O + [CH2]CCCO | 3.868 |
| C-C | [CH2]CCCCS(C)(=O)=O + [CH2]O | 3.774 |
| C-S | C[S](=O)=O + [CH2]CCCCCO | 3.169 |
| C-S | [CH3] + O=[S](=O)CCCCCCO | 3.133 |

**CS(=O)(=O)CCCCCCc1ccccc1**

| bond | radicals formed | bond dissociation enthalpy (eV) |
| --- | --- | --- |
| C-H | CS(=O)(=O)CCCCCCc1cc[c]cc1 + [H] | 4.889 |
| C-H | CS(=O)(=O)CCCCCCc1c[c]ccc1 + [H] | 4.867 |
| C-H | CS(=O)(=O)CCCCCCc1[c]cccc1 + [H] | 4.866 |
| C-H | [CH2]S(=O)(=O)CCCCCCc1ccccc1 + [H] | 4.520 |
| C-C | [CH2]CCCCCS(C)(=O)=O + [c]1ccccc1 | 4.504 |
| C-H | CS(=O)(=O)[CH]CCCCCc1ccccc1 + [H] | 4.308 |
| C-H | CS(=O)(=O)CC[CH]CCCc1ccccc1 + [H] | 4.264 |
| C-H | CS(=O)(=O)CCC[CH]CCc1ccccc1 + [H] | 4.252 |
| C-H | CS(=O)(=O)CCCC[CH]Cc1ccccc1 + [H] | 4.243 |
| C-H | CS(=O)(=O)C[CH]CCCCc1ccccc1 + [H] | 4.184 |
| C-C | [CH2]S(C)(=O)=O + [CH2]CCCCc1ccccc1 | 4.068 |
| C-C | [CH2]CCCS(C)(=O)=O + [CH2]Cc1ccccc1 | 3.941 |
| C-C | [CH2]CCS(C)(=O)=O + [CH2]CCc1ccccc1 | 3.927 |
| C-H | CS(=O)(=O)CCCCC[CH]c1ccccc1 + [H] | 3.879 |
| C-C | [CH2]CS(C)(=O)=O + [CH2]CCCc1ccccc1 | 3.874 |
| C-C | [CH2]CCCCS(C)(=O)=O + [CH2]c1ccccc1 | 3.404 |
| C-S | C[S](=O)=O + [CH2]CCCCCc1ccccc1 | 3.183 |
| C-S | [CH3] + O=[S](=O)CCCCCCc1ccccc1 | 3.096 |

**CS(=O)(=O)CCCCCF**

| bond | radicals formed | bond dissociation enthalpy (eV) |
| --- | --- | --- |
| C-F | [CH2]CCCCS(C)(=O)=O + [F] | 4.914 |
| C-H | [CH2]S(=O)(=O)CCCCCF + [H] | 4.543 |
| C-H | CS(=O)(=O)CCC[CH]CF + [H] | 4.342 |
| C-H | CS(=O)(=O)[CH]CCCCF + [H] | 4.331 |
| C-H | CS(=O)(=O)CCCC[CH]F + [H] | 4.326 |
| C-H | CS(=O)(=O)CC[CH]CCF + [H] | 4.289 |
| C-H | CS(=O)(=O)C[CH]CCCF + [H] | 4.216 |
| C-C | [CH2]S(C)(=O)=O + [CH2]CCCF | 4.021 |
| C-C | [CH2]CCCS(C)(=O)=O + [CH2]F | 3.997 |
| C-C | [CH2]CCS(C)(=O)=O + [CH2]CF | 3.926 |
| C-C | [CH2]CS(C)(=O)=O + [CH2]CCF | 3.842 |
| C-S | C[S](=O)=O + [CH2]CCCCF | 3.138 |
| C-S | [CH3] + O=[S](=O)CCCCCF | 3.097 |

**CSCCCCCBr**

| bond | radicals formed | bond dissociation enthalpy (eV) |
| --- | --- | --- |
| C-H | CSCC[CH]CCBr + [H] | 4.303 |
| C-H | CSCCCC[CH]Br + [H] | 4.281 |
| C-H | CSC[CH]CCCBr + [H] | 4.200 |
| C-H | CSCCC[CH]CBr + [H] | 4.158 |
| C-H | [CH2]SCCCCCBr + [H] | 4.048 |
| C-H | CS[CH]CCCCBr + [H] | 4.011 |
| C-C | [CH2]CCCSC + [CH2]Br | 3.896 |
| C-C | [CH2]CSC + [CH2]CCBr | 3.829 |
| C-C | [CH2]CCSC + [CH2]CBr | 3.777 |
| C-C | [CH2]SC + [CH2]CCCBr | 3.524 |
| C-S | [CH3] + [S]CCCCCBr | 3.166 |
| C-S | C[S] + [CH2]CCCCBr | 3.153 |
| C-Br | [CH2]CCCCSC + [Br] | 3.097 |

**CSCCCCCC#N**

| bond | radicals formed | bond dissociation enthalpy (eV) |
| --- | --- | --- |
| C-C | [CH2]CCCCSC + [C]#N | 5.269 |
| C-H | CSCCC[CH]CC#N + [H] | 4.353 |
| C-H | CSCC[CH]CCC#N + [H] | 4.308 |
| C-H | CSC[CH]CCCC#N + [H] | 4.234 |
| C-H | [CH2]SCCCCCC#N + [H] | 4.052 |
| C-H | CSCCCC[CH]C#N + [H] | 4.047 |
| C-H | CS[CH]CCCCC#N + [H] | 4.008 |
| C-C | [CH2]CCSC + [CH2]CC#N | 3.931 |
| C-C | [CH2]CSC + [CH2]CCC#N | 3.837 |
| C-C | [CH2]CCCSC + [CH2]C#N | 3.622 |
| C-C | [CH2]SC + [CH2]CCCC#N | 3.526 |
| C-S | [CH3] + N#CCCCCC[S] | 3.169 |
| C-S | C[S] + [CH2]CCCCC#N | 3.156 |

**CSCCCCCC(C)=O**

| bond | radicals formed | bond dissociation enthalpy (eV) |
| --- | --- | --- |
| C-H | CSCC[CH]CCC(C)=O + [H] | 4.311 |
| C-H | CSCCC[CH]CC(C)=O + [H] | 4.261 |
| C-H | CSC[CH]CCCC(C)=O + [H] | 4.242 |
| C-H | [CH2]C(=O)CCCCCSC + [H] | 4.181 |
| C-H | [CH2]SCCCCCC(C)=O + [H] | 4.034 |
| C-H | CS[CH]CCCCC(C)=O + [H] | 4.021 |
| C-H | CSCCCC[CH]C(C)=O + [H] | 3.986 |
| C-C | [CH2]CCSC + [CH2]CC(C)=O | 3.868 |
| C-C | [CH2]CSC + [CH2]CCC(C)=O | 3.829 |
| C-C | CSCCCCC[C]=O + [CH3] | 3.667 |
| C-C | [CH2]CCCSC + [CH2]C(C)=O | 3.649 |
| C-C | [CH2]CCCCSC + C[C]=O | 3.642 |
| C-C | [CH2]SC + [CH2]CCCC(C)=O | 3.533 |
| C-S | [CH3] + CC(=O)CCCCC[S] | 3.163 |
| C-S | C[S] + [CH2]CCCCC(C)=O | 3.160 |

**CSCCCCCC(F)(F)F**

| bond | radicals formed | bond dissociation enthalpy (eV) |
| --- | --- | --- |
| C-F | CSCCCCC[C](F)F + [F] | 5.548 |
| C-H | CSCCCC[CH]C(F)(F)F + [H] | 4.443 |
| C-C | [CH2]CCCCSC + F[C](F)F | 4.421 |
| C-H | CSCCC[CH]CC(F)(F)F + [H] | 4.312 |
| C-H | CSCC[CH]CCC(F)(F)F + [H] | 4.299 |
| C-H | CSC[CH]CCCC(F)(F)F + [H] | 4.210 |
| C-H | [CH2]SCCCCCC(F)(F)F + [H] | 4.045 |
| C-C | [CH2]CCCSC + [CH2]C(F)(F)F | 4.040 |
| C-H | CS[CH]CCCCC(F)(F)F + [H] | 4.013 |
| C-C | [CH2]CCSC + [CH2]CC(F)(F)F | 3.906 |
| C-C | [CH2]CSC + [CH2]CCC(F)(F)F | 3.834 |
| C-C | [CH2]SC + [CH2]CCCC(F)(F)F | 3.533 |
| C-S | [CH3] + FC(F)(F)CCCCC[S] | 3.174 |
| C-S | C[S] + [CH2]CCCCC(F)(F)F | 3.156 |